Conformers of C=CC[Si](C)(C)c1nnoc1NNCO (computed, gas phase, atoms numbered as in the SMILES, hydrogens last, machine-learned potential, ±0.004 eV)

conformer	shape	relative energy (eV)
1	C1-C2-C3-Si4 106°; C2-C3-Si4-C5 -76°; C3-Si4-C7-N8 -130°; O10-C11-N12-N13 -159°; C11-N12-N13-C14 -151°	0.000
2	C1-C2-C3-Si4 -103°; C2-C3-Si4-C5 177°; C3-Si4-C7-N8 -8°; O10-C11-N12-N13 -161°; C11-N12-N13-C14 -151°	0.007
3	C1-C2-C3-Si4 -116°; C2-C3-Si4-C5 68°; C3-Si4-C7-N8 -104°; O10-C11-N12-N13 -167°; C11-N12-N13-C14 -148°	0.033
4	C1-C2-C3-Si4 -131°; C2-C3-Si4-C5 63°; C3-Si4-C7-N8 143°; O10-C11-N12-N13 -36°; C11-N12-N13-C14 -94°	0.045
5	C1-C2-C3-Si4 -101°; C2-C3-Si4-C5 68°; C3-Si4-C7-N8 -116°; O10-C11-N12-N13 -31°; C11-N12-N13-C14 -91°	0.097